Conformers (calculated, isolated molecules, atoms numbered as in the SMILES, hydrogens last, from a machine-learned potential, ±0.4 kJ/mol)

CN[C@H](C)O[C@H]1C[C@H]1/C=N/c1nccs1

conformer: shape, energy above the lowest (kJ/mol)
1: C1-N2-C3-C4 -180°; N2-C3-O5-C6 -167°; C3-O5-C6-C7 -170°; C7-C8-C9-N10 -150°; C9-N10-C11-N12 24°, 0.0
2: C1-N2-C3-C4 -179°; N2-C3-O5-C6 -159°; C3-O5-C6-C7 76°; C7-C8-C9-N10 -145°; C9-N10-C11-N12 -16°, 3.3
3: C1-N2-C3-C4 179°; N2-C3-O5-C6 62°; C3-O5-C6-C7 95°; C7-C8-C9-N10 -143°; C9-N10-C11-N12 7°, 10.2
4: C1-N2-C3-C4 -79°; N2-C3-O5-C6 -72°; C3-O5-C6-C7 91°; C7-C8-C9-N10 -145°; C9-N10-C11-N12 -18°, 16.0
5: C1-N2-C3-C4 -77°; N2-C3-O5-C6 -71°; C3-O5-C6-C7 92°; C7-C8-C9-N10 -144°; C9-N10-C11-N12 0°, 16.4

CN[C@H](C)O[C@@H]1C[C@H]1/C=N/c1nccs1

1: C1-N2-C3-C4 67°; N2-C3-O5-C6 -62°; C3-O5-C6-C7 -79°; C7-C8-C9-N10 28°; C9-N10-C11-N12 4°, 0.0
2: C1-N2-C3-C4 -78°; N2-C3-O5-C6 -65°; C3-O5-C6-C7 -84°; C7-C8-C9-N10 21°; C9-N10-C11-N12 -15°, 5.2
3: C1-N2-C3-C4 -82°; N2-C3-O5-C6 -71°; C3-O5-C6-C7 162°; C7-C8-C9-N10 23°; C9-N10-C11-N12 -8°, 5.3
4: C1-N2-C3-C4 60°; N2-C3-O5-C6 -168°; C3-O5-C6-C7 145°; C7-C8-C9-N10 -150°; C9-N10-C11-N12 16°, 5.7
5: C1-N2-C3-C4 61°; N2-C3-O5-C6 -165°; C3-O5-C6-C7 -98°; C7-C8-C9-N10 25°; C9-N10-C11-N12 -13°, 6.7

CN[C@H](C)Oc1ccon1

1: C1-N2-C3-C4 62°; N2-C3-O5-C6 -66°; C3-O5-C6-C7 -178°, 0.0
2: C1-N2-C3-C4 179°; N2-C3-O5-C6 55°; C3-O5-C6-C7 -180°; hydrogen bond N2-H···N10 2.29 Å, 2.3
3: C1-N2-C3-C4 60°; N2-C3-O5-C6 -157°; C3-O5-C6-C7 179°, 9.2
4: C1-N2-C3-C4 -163°; N2-C3-O5-C6 -158°; C3-O5-C6-C7 176°, 15.2
5: C1-N2-C3-C4 -61°; N2-C3-O5-C6 -72°; C3-O5-C6-C7 -177°; hydrogen bond N2-H···N10 2.27 Å, 16.3

CN[C@H](C)c1[nH]cnc1C(=O)Oc1ncccc1P(C)C

1: C1-N2-C3-C4 -158°; N2-C3-C5-N6 23°; N8-C9-C10-O11 -179°; C9-C10-O12-C13 -180°; C10-O12-C13-N14 -79°, 0.0
2: C1-N2-C3-C4 -158°; N2-C3-C5-N6 25°; N8-C9-C10-O11 -6°; C9-C10-O12-C13 -178°; C10-O12-C13-N14 72°, 4.2
3: C1-N2-C3-C4 75°; N2-C3-C5-N6 112°; N8-C9-C10-O11 -173°; C9-C10-O12-C13 -180°; C10-O12-C13-N14 -73°; hydrogen bond N2-H···O11 2.23 Å, 13.9
4: C1-N2-C3-C4 -178°; N2-C3-C5-N6 -119°; N8-C9-C10-O11 161°; C9-C10-O12-C13 -52°; C10-O12-C13-N14 -28°; hydrogen bond N2-H···O11 2.19 Å, 16.6
5: C1-N2-C3-C4 -92°; N2-C3-C5-N6 7°; N8-C9-C10-O11 -173°; C9-C10-O12-C13 -178°; C10-O12-C13-N14 -112°, 17.2

CN[C@H](C)c1cccc([C@H](C)OCC(=O)c2ccccc2)c1

1: C1-N2-C3-C4 -73°; N2-C3-C5-C6 -150°; C8-C9-C10-C11 -129°; C9-C10-O12-C13 -74°; C10-O12-C13-C14 78°, 0.0
2: C1-N2-C3-C4 -169°; N2-C3-C5-C6 -136°; C8-C9-C10-C11 -97°; C9-C10-O12-C13 -66°; C10-O12-C13-C14 -76°, 6.7
3: C1-N2-C3-C4 -60°; N2-C3-C5-C6 115°; C8-C9-C10-C11 -121°; C9-C10-O12-C13 -67°; C10-O12-C13-C14 83°, 11.5
4: C1-N2-C3-C4 -168°; N2-C3-C5-C6 -147°; C8-C9-C10-C11 -104°; C9-C10-O12-C13 -64°; C10-O12-C13-C14 174°, 12.7
5: C1-N2-C3-C4 54°; N2-C3-C5-C6 -108°; C8-C9-C10-C11 -131°; C9-C10-O12-C13 -85°; C10-O12-C13-C14 71°, 14.9

CN[C@H](C)c1cccc([C@@H](C)OCC(=O)c2ccccc2)c1

1: C1-N2-C3-C4 -169°; N2-C3-C5-C6 -148°; C8-C9-C10-C11 -65°; C9-C10-O12-C13 61°; C10-O12-C13-C14 60°, 0.0
2: C1-N2-C3-C4 -167°; N2-C3-C5-C6 36°; C8-C9-C10-C11 -54°; C9-C10-O12-C13 45°; C10-O12-C13-C14 60°, 1.2
3: C1-N2-C3-C4 -71°; N2-C3-C5-C6 -150°; C8-C9-C10-C11 -34°; C9-C10-O12-C13 -64°; C10-O12-C13-C14 81°, 6.7
4: C1-N2-C3-C4 -179°; N2-C3-C5-C6 52°; C8-C9-C10-C11 -69°; C9-C10-O12-C13 66°; C10-O12-C13-C14 65°, 6.7
5: C1-N2-C3-C4 -180°; N2-C3-C5-C6 -126°; C8-C9-C10-C11 -61°; C9-C10-O12-C13 68°; C10-O12-C13-C14 177°, 9.0